## Calculated bond dissociation enthalpy by substituent (isolated molecules, 298.15 K, ±0.5 kcal/mol)

substituent	molecule	product	bond dissociation enthalpy (kcal/mol)
cyano	CP(C)(=O)c1cccc(C#N)c1	[CH2]P(C)(=O)c1cccc(C#N)c1 + [H]	102.9
acetoxy	CC(=O)Oc1cccc(P(C)(C)=O)c1	[CH2]P(C)(=O)c1cccc(OC(C)=O)c1 + [H]	102.8
methoxymethyl	COCc1cccc(P(C)(C)=O)c1	[CH2]P(C)(=O)c1cccc(COC)c1 + [H]	103.1
aminomethyl	CP(C)(=O)c1cccc(CN)c1	[CH2]P(C)(=O)c1cccc(CN)c1 + [H]	103.0
tert-butyl	CC(C)(C)c1cccc(P(C)(C)=O)c1	[CH2]P(C)(=O)c1cccc(C(C)(C)C)c1 + [H]	103.0
acetyl	CC(=O)c1cccc(P(C)(C)=O)c1	[CH2]P(C)(=O)c1cccc(C(C)=O)c1 + [H]	102.9
chloro	CP(C)(=O)c1cccc(Cl)c1	[CH2]P(C)(=O)c1cccc(Cl)c1 + [H]	102.9
cyanomethyl	CP(C)(=O)c1cccc(CC#N)c1	[CH2]P(C)(=O)c1cccc(CC#N)c1 + [H]	103.0
methyl	Cc1cccc(P(C)(C)=O)c1	[CH2]P(C)(=O)c1cccc(C)c1 + [H]	102.8
carboxymethyl	CP(C)(=O)c1cccc(CC(=O)O)c1	[CH2]P(C)(=O)c1cccc(CC(=O)O)c1 + [H]	102.9
methoxy	COc1cccc(P(C)(C)=O)c1	[CH2]P(C)(=O)c1cccc(OC)c1 + [H]	102.9
4-pyridyl	CP(C)(=O)c1cccc(-c2ccncc2)c1	[CH2]P(C)(=O)c1cccc(-c2ccncc2)c1 + [H]	102.8
allyl	C=CCc1cccc(P(C)(C)=O)c1	[CH2]P(C)(=O)c1cccc(CC=C)c1 + [H]	102.9
methylsulfinyl	CS(=O)c1cccc(P(C)(C)=O)c1	[CH2]P(C)(=O)c1cccc(S(C)=O)c1 + [H]	103.1
bromo	CP(C)(=O)c1cccc(Br)c1	[CH2]P(C)(=O)c1cccc(Br)c1 + [H]	102.9
mercapto	CP(C)(=O)c1cccc(S)c1	[CH2]P(C)(=O)c1cccc(S)c1 + [H]	102.9
dimethylamino	CN(C)c1cccc(P(C)(C)=O)c1	[CH2]P(C)(=O)c1cccc(N(C)C)c1 + [H]	102.8
4-methylphenyl	Cc1ccc(-c2cccc(P(C)(C)=O)c2)cc1	[CH2]P(C)(=O)c1cccc(-c2ccc(C)cc2)c1 + [H]	102.8
acetamido	CC(=O)Nc1cccc(P(C)(C)=O)c1	[CH2]P(C)(=O)c1cccc(NC(C)=O)c1 + [H]	102.9
2-thienyl	CP(C)(=O)c1cccc(-c2cccs2)c1	[CH2]P(C)(=O)c1cccc(-c2cccs2)c1 + [H]	102.9